Calculated bonds broken and formed (isolated molecules, 298.15 K, bond dissociation enthalpies in kcal/mol, ±0.6 kcal/mol)

Cc1cccc2ccc(CO)cc12 + Cl (hydrogen chloride) → Cc1cccc2cc(Cl)c(CO)cc12 + [H][H] (hydrogen)
Broken: C-H in Cc1cccc2ccc(CO)cc12 113.3, Cl-H in Cl (hydrogen chloride) 103.0
Formed: C-Cl in Cc1cccc2cc(Cl)c(CO)cc12 97.6, H-H in [H][H] (hydrogen) 104.1
ΔH = 216.3 - 201.7 = 14.6 kcal/mol